# Conformers of C[Si](C)(C)CN(C=O)COC(F)(F)F, calculated (isolated molecules, atoms numbered as in the SMILES, hydrogens last, ±0.004 eV)

conformer: shape | relative energy (eV)
1: C1-Si2-C5-N6 145°; Si2-C5-N6-C7 -83°; C5-N6-C7-O8 -3°; C5-N6-C9-O10 -75°; N6-C9-O10-C11 167° | 0.000
2: C1-Si2-C5-N6 61°; Si2-C5-N6-C7 -95°; C5-N6-C7-O8 5°; C5-N6-C9-O10 73°; N6-C9-O10-C11 -147° | 0.004
3: C1-Si2-C5-N6 176°; Si2-C5-N6-C7 97°; C5-N6-C7-O8 -5°; C5-N6-C9-O10 -73°; N6-C9-O10-C11 138° | 0.004